Heats of reaction, computed (gas phase, 298.15 K, from a machine-learned potential, ±2 kJ/mol)

reaction: type; ΔH (kJ/mol)
- Oc1cnc(Br)nc1 + Cl (hydrogen chloride) = Oc1cnc(Cl)nc1 + Br (hydrogen bromide): exchange of bromine for chlorine; 1.0